Calculated enthalpies of isomers of C11H13NO3 (isolated molecules, 298.15 K, ±3 kJ/mol)

| isomer | enthalpy above the lowest of these (kJ/mol) |
| --- | --- |
| CC(=O)NCC(=O)OCc1ccccc1 | 0 |
| O=C(O)[C@@H]1CN(c2ccccc2)CCO1 | 83 |
| CN(C)COC(=O)c1cccc(C=O)c1 | 91 |
| COC(=O)CC(=N)c1ccc(OC)cc1 | 120 |
| COC(CC#N)(OC)Oc1ccccc1 | 179 |